## Computed enthalpies of homolysis (gas phase, 298.15 K, from a machine-learned potential, ±0.02 eV)

### Cc1ccc2cc(C(=O)O)oc2c1

bond: radicals formed, enthalpy of homolysis (eV)
C-H: Cc1ccc2[c]c(C(=O)O)oc2c1 + [H] (hydrogen atom), 5.246
C-H: Cc1[c]c2oc(C(=O)O)cc2cc1 + [H] (hydrogen atom), 5.003
C-H: Cc1c[c]c2cc(C(=O)O)oc2c1 + [H] (hydrogen atom), 4.926
C-H: Cc1[c]cc2cc(C(=O)O)oc2c1 + [H] (hydrogen atom), 4.910
C-C: Cc1ccc2c[c]oc2c1 + O=[C]O, 4.859
O-H: Cc1ccc2cc(C([O])=O)oc2c1 + [H] (hydrogen atom), 4.787
C-O: Cc1ccc2cc([C]=O)oc2c1 + [OH] (hydroxyl radical), 4.707
C-C: [CH3] (methyl radical) + O=C(O)c1cc2cc[c]cc2o1, 4.500
C-H: [CH2]c1ccc2cc(C(=O)O)oc2c1 + [H] (hydrogen atom), 3.842

### Cc1ccc2cc(C(C)(C)C)oc2c1

C-H: Cc1ccc2[c]c(C(C)(C)C)oc2c1 + [H] (hydrogen atom), 5.188
C-H: Cc1[c]c2oc(C(C)(C)C)cc2cc1 + [H] (hydrogen atom), 4.976
C-H: Cc1c[c]c2cc(C(C)(C)C)oc2c1 + [H] (hydrogen atom), 4.904
C-H: Cc1[c]cc2cc(C(C)(C)C)oc2c1 + [H] (hydrogen atom), 4.899
C-C: Cc1ccc2c[c]oc2c1 + C[C](C)C (tert-butyl radical), 4.770
C-C: [CH3] (methyl radical) + CC(C)(C)c1cc2cc[c]cc2o1, 4.475
C-H: [CH2]C(C)(C)c1cc2ccc(C)cc2o1 + [H] (hydrogen atom), 4.469
C-H: [CH2]c1ccc2cc(C(C)(C)C)oc2c1 + [H] (hydrogen atom), 3.840
C-C: C[C](C)c1cc2ccc(C)cc2o1 + [CH3] (methyl radical), 3.150

### Cc1ccc2cc(C(C)C)oc2c1

C-H: Cc1ccc2[c]c(C(C)C)oc2c1 + [H] (hydrogen atom), 5.200
C-H: Cc1[c]c2oc(C(C)C)cc2cc1 + [H] (hydrogen atom), 4.976
C-H: Cc1c[c]c2cc(C(C)C)oc2c1 + [H] (hydrogen atom), 4.905
C-H: Cc1[c]cc2cc(C(C)C)oc2c1 + [H] (hydrogen atom), 4.900
C-C: Cc1ccc2c[c]oc2c1 + C[CH]C (isopropyl radical), 4.803
C-C: [CH3] (methyl radical) + CC(C)c1cc2cc[c]cc2o1, 4.462
C-H: [CH2]C(C)c1cc2ccc(C)cc2o1 + [H] (hydrogen atom), 4.449
C-H: [CH2]c1ccc2cc(C(C)C)oc2c1 + [H] (hydrogen atom), 3.839
C-H: C[C](C)c1cc2ccc(C)cc2o1 + [H] (hydrogen atom), 3.553
C-C: C[CH]c1cc2ccc(C)cc2o1 + [CH3] (methyl radical), 3.170

### Cc1ccc2cc(C(F)(F)F)oc2c1

C-H: Cc1ccc2[c]c(C(F)(F)F)oc2c1 + [H] (hydrogen atom), 5.254
C-F: Cc1ccc2cc([C](F)F)oc2c1 + [F] (fluorine atom), 5.077
C-H: Cc1[c]c2oc(C(F)(F)F)cc2cc1 + [H] (hydrogen atom), 5.005
C-C: Cc1ccc2c[c]oc2c1 + F[C](F)F, 4.985
C-H: Cc1c[c]c2cc(C(F)(F)F)oc2c1 + [H] (hydrogen atom), 4.925
C-H: Cc1[c]cc2cc(C(F)(F)F)oc2c1 + [H] (hydrogen atom), 4.910
C-C: [CH3] (methyl radical) + FC(F)(F)c1cc2cc[c]cc2o1, 4.500
C-H: [CH2]c1ccc2cc(C(F)(F)F)oc2c1 + [H] (hydrogen atom), 3.860

### Cc1ccc2cc(C)oc2c1

C-H: Cc1ccc2[c]c(C)oc2c1 + [H] (hydrogen atom), 5.202
C-H: Cc1[c]c2oc(C)cc2cc1 + [H] (hydrogen atom), 4.979
C-C: Cc1ccc2c[c]oc2c1 + [CH3] (methyl radical), 4.911
C-H: Cc1c[c]c2cc(C)oc2c1 + [H] (hydrogen atom), 4.906
C-H: Cc1[c]cc2cc(C)oc2c1 + [H] (hydrogen atom), 4.900
C-C: [CH3] (methyl radical) + Cc1cc2cc[c]cc2o1, 4.475
C-H: [CH2]c1ccc2cc(C)oc2c1 + [H] (hydrogen atom), 3.841
C-H: [CH2]c1cc2ccc(C)cc2o1 + [H] (hydrogen atom), 3.748

### Cc1ccc2cc(C=O)oc2c1

C-H: Cc1ccc2[c]c(C=O)oc2c1 + [H] (hydrogen atom), 5.236
C-H: Cc1[c]c2oc(C=O)cc2cc1 + [H] (hydrogen atom), 5.002
C-H: Cc1c[c]c2cc(C=O)oc2c1 + [H] (hydrogen atom), 4.929
C-H: Cc1[c]cc2cc(C=O)oc2c1 + [H] (hydrogen atom), 4.915
C-C: Cc1ccc2c[c]oc2c1 + [CH]=O (formyl radical), 4.578
C-C: [CH3] (methyl radical) + O=Cc1cc2cc[c]cc2o1, 4.502
C-H: Cc1ccc2cc([C]=O)oc2c1 + [H] (hydrogen atom), 3.958
C-H: [CH2]c1ccc2cc(C=O)oc2c1 + [H] (hydrogen atom), 3.832